# Electron affinities of radicals, calculated (gas phase, 298.15 K, ±1.6 kJ/mol)

radical	anion	electron affinity (kJ/mol)
[NH]C(N)=S	[NH-]C(N)=S	266